Computed bond dissociation enthalpy by substituent (gas phase, 298.15 K, from a machine-learned potential, ±0.6 kcal/mol)

substituent: molecule | product | bond dissociation enthalpy (kcal/mol)
dimethylamino: CN(C)c1ccc2cccc(CN)c2c1 | CN(C)c1ccc2cc[c]c(CN)c2c1 + [H] | 112.2
amino: NCc1cccc2ccc(N)cc12 | NCc1[c]ccc2ccc(N)cc12 + [H] | 112.3
cyclopropyl: NCc1cccc2ccc(C3CC3)cc12 | NCc1[c]ccc2ccc(C3CC3)cc12 + [H] | 112.4
methoxy: COc1ccc2cccc(CN)c2c1 | COc1ccc2cc[c]c(CN)c2c1 + [H] | 112.4
tert-butyl: CC(C)(C)c1ccc2cccc(CN)c2c1 | CC(C)(C)c1ccc2cc[c]c(CN)c2c1 + [H] | 112.4
methyl: Cc1ccc2cccc(CN)c2c1 | Cc1ccc2cc[c]c(CN)c2c1 + [H] | 112.4
isopropyl: CC(C)c1ccc2cccc(CN)c2c1 | CC(C)c1ccc2cc[c]c(CN)c2c1 + [H] | 112.4
ethyl: CCc1ccc2cccc(CN)c2c1 | CCc1ccc2cc[c]c(CN)c2c1 + [H] | 112.4
aminomethyl: NCc1ccc2cccc(CN)c2c1 | NCc1ccc2cc[c]c(CN)c2c1 + [H] | 112.4
hydroxy: NCc1cccc2ccc(O)cc12 | NCc1[c]ccc2ccc(O)cc12 + [H] | 112.4
methylthio: CSc1ccc2cccc(CN)c2c1 | CSc1ccc2cc[c]c(CN)c2c1 + [H] | 112.5
acetamido: CC(=O)Nc1ccc2cccc(CN)c2c1 | CC(=O)Nc1ccc2cc[c]c(CN)c2c1 + [H] | 112.5
ethynyl: C#Cc1ccc2cccc(CN)c2c1 | C#Cc1ccc2cc[c]c(CN)c2c1 + [H] | 112.5
H: 1-aminomethylnaphthalene, NCc1cccc2ccccc12 | NCc1[c]ccc2ccccc12 + [H] | 112.5
mercapto: NCc1cccc2ccc(S)cc12 | NCc1[c]ccc2ccc(S)cc12 + [H] | 112.5
phenyl: NCc1cccc2ccc(-c3ccccc3)cc12 | NCc1[c]ccc2ccc(-c3ccccc3)cc12 + [H] | 112.5
vinyl: C=Cc1ccc2cccc(CN)c2c1 | C=Cc1ccc2cc[c]c(CN)c2c1 + [H] | 112.5
formyl: NCc1cccc2ccc(C=O)cc12 | NCc1[c]ccc2ccc(C=O)cc12 + [H] | 112.5
hydroxymethyl: NCc1cccc2ccc(CO)cc12 | NCc1[c]ccc2ccc(CO)cc12 + [H] | 112.6
acetoxy: CC(=O)Oc1ccc2cccc(CN)c2c1 | CC(=O)Oc1ccc2cc[c]c(CN)c2c1 + [H] | 112.6
carboxy: NCc1cccc2ccc(C(=O)O)cc12 | NCc1[c]ccc2ccc(C(=O)O)cc12 + [H] | 112.6
fluoro: NCc1cccc2ccc(F)cc12 | NCc1[c]ccc2ccc(F)cc12 + [H] | 112.6
chloro: NCc1cccc2ccc(Cl)cc12 | NCc1[c]ccc2ccc(Cl)cc12 + [H] | 112.6
bromo: NCc1cccc2ccc(Br)cc12 | NCc1[c]ccc2ccc(Br)cc12 + [H] | 112.6
methoxycarbonyl: COC(=O)c1ccc2cccc(CN)c2c1 | COC(=O)c1ccc2cc[c]c(CN)c2c1 + [H] | 112.6
carbamoyl: NCc1cccc2ccc(C(N)=O)cc12 | NCc1[c]ccc2ccc(C(N)=O)cc12 + [H] | 112.7
acetyl: CC(=O)c1ccc2cccc(CN)c2c1 | CC(=O)c1ccc2cc[c]c(CN)c2c1 + [H] | 112.7
trifluoromethyl: NCc1cccc2ccc(C(F)(F)F)cc12 | NCc1[c]ccc2ccc(C(F)(F)F)cc12 + [H] | 112.8
cyano: N#Cc1ccc2cccc(CN)c2c1 | N#Cc1ccc2cc[c]c(CN)c2c1 + [H] | 112.8
methylsulfonyl: CS(=O)(=O)c1ccc2cccc(CN)c2c1 | CS(=O)(=O)c1ccc2cc[c]c(CN)c2c1 + [H] | 112.8
nitro: NCc1cccc2ccc([N+](=O)[O-])cc12 | NCc1[c]ccc2ccc([N+](=O)[O-])cc12 + [H] | 112.9

carbamoyl: COc1ccc2c(C(N)=O)c[nH]c2c1 | COc1c[c]c2c(C(N)=O)c[nH]c2c1 + [H] | 111.2
vinyl: C=Cc1c[nH]c2cc(OC)ccc12 | C=Cc1c[nH]c2cc(OC)c[c]c12 + [H] | 111.7
tert-butyl: COc1ccc2c(C(C)(C)C)c[nH]c2c1 | COc1c[c]c2c(C(C)(C)C)c[nH]c2c1 + [H] | 111.8
dimethylamino: COc1ccc2c(N(C)C)c[nH]c2c1 | COc1c[c]c2c(N(C)C)c[nH]c2c1 + [H] | 112.4
acetamido: COc1ccc2c(NC(C)=O)c[nH]c2c1 | COc1c[c]c2c(NC(C)=O)c[nH]c2c1 + [H] | 112.4
phenyl: COc1ccc2c(-c3ccccc3)c[nH]c2c1 | COc1c[c]c2c(-c3ccccc3)c[nH]c2c1 + [H] | 112.5
cyclopropyl: COc1ccc2c(C3CC3)c[nH]c2c1 | COc1c[c]c2c(C3CC3)c[nH]c2c1 + [H] | 112.5
aminomethyl: COc1ccc2c(CN)c[nH]c2c1 | COc1c[c]c2c(CN)c[nH]c2c1 + [H] | 112.5
hydroxy: COc1ccc2c(O)c[nH]c2c1 | COc1c[c]c2c(O)c[nH]c2c1 + [H] | 112.6
isopropyl: COc1ccc2c(C(C)C)c[nH]c2c1 | COc1c[c]c2c(C(C)C)c[nH]c2c1 + [H] | 112.6
ethyl: CCc1c[nH]c2cc(OC)ccc12 | CCc1c[nH]c2cc(OC)c[c]c12 + [H] | 112.8
amino: COc1ccc2c(N)c[nH]c2c1 | COc1c[c]c2c(N)c[nH]c2c1 + [H] | 112.9
benzyl: COc1ccc2c(Cc3ccccc3)c[nH]c2c1 | COc1c[c]c2c(Cc3ccccc3)c[nH]c2c1 + [H] | 112.9
methyl: COc1ccc2c(C)c[nH]c2c1 | COc1c[c]c2c(C)c[nH]c2c1 + [H] | 113.0
H: COc1ccc2cc[nH]c2c1 | COc1c[c]c2cc[nH]c2c1 + [H] | 113.0
acetyl: COc1ccc2c(C(C)=O)c[nH]c2c1 | COc1c[c]c2c(C(C)=O)c[nH]c2c1 + [H] | 113.3
methylthio: COc1ccc2c(SC)c[nH]c2c1 | COc1c[c]c2c(SC)c[nH]c2c1 + [H] | 113.7
hydroxymethyl: COc1ccc2c(CO)c[nH]c2c1 | COc1c[c]c2c(CO)c[nH]c2c1 + [H] | 113.7
acetoxy: COc1ccc2c(OC(C)=O)c[nH]c2c1 | COc1c[c]c2c(OC(C)=O)c[nH]c2c1 + [H] | 113.8
mercapto: COc1ccc2c(S)c[nH]c2c1 | COc1c[c]c2c(S)c[nH]c2c1 + [H] | 113.8
methoxy: COc1ccc2c(OC)c[nH]c2c1 | COc1c[c]c2c(OC)c[nH]c2c1 + [H] | 113.9
fluoro: COc1ccc2c(F)c[nH]c2c1 | COc1c[c]c2c(F)c[nH]c2c1 + [H] | 114.0
ethynyl: C#Cc1c[nH]c2cc(OC)ccc12 | C#Cc1c[nH]c2cc(OC)c[c]c12 + [H] | 114.0
trifluoromethyl: COc1ccc2c(C(F)(F)F)c[nH]c2c1 | COc1c[c]c2c(C(F)(F)F)c[nH]c2c1 + [H] | 114.1
chloro: COc1ccc2c(Cl)c[nH]c2c1 | COc1c[c]c2c(Cl)c[nH]c2c1 + [H] | 114.1
bromo: COc1ccc2c(Br)c[nH]c2c1 | COc1c[c]c2c(Br)c[nH]c2c1 + [H] | 114.2
methoxycarbonyl: COC(=O)c1c[nH]c2cc(OC)ccc12 | COC(=O)c1c[nH]c2cc(OC)c[c]c12 + [H] | 114.4
cyano: COc1ccc2c(C#N)c[nH]c2c1 | COc1c[c]c2c(C#N)c[nH]c2c1 + [H] | 114.4
methylsulfonyl: COc1ccc2c(S(C)(=O)=O)c[nH]c2c1 | COc1c[c]c2c(S(C)(=O)=O)c[nH]c2c1 + [H] | 114.5
formyl: COc1ccc2c(C=O)c[nH]c2c1 | COc1c[c]c2c(C=O)c[nH]c2c1 + [H] | 114.6
carboxy: COc1ccc2c(C(=O)O)c[nH]c2c1 | COc1c[c]c2c(C(=O)O)c[nH]c2c1 + [H] | 114.8
nitro: COc1ccc2c([N+](=O)[O-])c[nH]c2c1 | COc1c[c]c2c([N+](=O)[O-])c[nH]c2c1 + [H] | 115.1

trimethylsilyl: COC(=O)C(C[Si](C)(C)C)(OC)OC | CO[C](C[Si](C)(C)C)C(=O)OC + C[O] | 75.7
methylthio: COC(=O)C(CSC)(OC)OC | CO[C](CSC)C(=O)OC + C[O] | 77.0
H: COC(=O)C(C)(OC)OC | CO[C](C)C(=O)OC + C[O] | 77.3
vinyl: C=CCC(OC)(OC)C(=O)OC | C=CC[C](OC)C(=O)OC + C[O] | 77.3
acetoxy: COC(=O)C(COC(C)=O)(OC)OC | CO[C](COC(C)=O)C(=O)OC + C[O] | 78.7
ethynyl: C#CCC(OC)(OC)C(=O)OC | C#CC[C](OC)C(=O)OC + C[O] | 78.7